Conformers, computed (gas phase, atoms numbered as in the SMILES, hydrogens last, ±0.1 kcal/mol)

O=[N+]([O-])/N=C\C=C\F:

conformer  shape                               ΔE (kcal/mol)
1          O1-N2-N4-C5 92°; N4-C5-C6-C7 -180°  0.00
2          O1-N2-N4-C5 92°; N4-C5-C6-C7 38°    3.36

O=[N+]([O-])/N=C/C=C/[SiH3]:

conformer  shape                               ΔE (kcal/mol)
1          O1-N2-N4-C5 143°; N4-C5-C6-C7 179°  0.00
2          O1-N2-N4-C5 38°; N4-C5-C6-C7 -1°    2.65